# Geometry (computed, isolated molecules, Å, at the energy minimum)

35
C11H21NO2
H 0.558 -2.592 0.787
C -0.571 -0.471 -0.331
H -0.213 3.442 -0.129
H 0.721 -2.383 3.220
H -1.148 2.367 -2.121
H 1.040 3.265 1.100
H 2.670 2.611 -0.646
H -1.539 -3.353 -0.174
C 0.722 2.926 0.114
H 1.449 0.793 -2.219
H -1.008 -2.008 3.320
C -0.618 1.032 -0.504
C -0.598 -4.075 2.793
H 0.320 -0.859 -0.851
H -1.192 -4.362 3.661
H -1.533 1.405 -0.029
H 0.678 3.708 -2.675
H 0.298 -4.698 2.766
C 1.399 2.950 -2.353
H 0.705 1.421 -3.676
C -0.345 -2.235 1.306
H 2.277 3.072 -2.989
H -1.449 -0.902 -0.816
C -0.609 1.427 -1.984
C 1.804 3.223 -0.909
C -0.256 -2.588 2.785
O 0.502 1.528 0.217
H -1.182 0.671 -2.526
C 0.785 1.573 -2.599
N -0.586 -0.825 1.079
C -1.516 -3.113 0.887
H 0.131 -0.276 1.539
H 2.107 4.268 -0.806
O -1.350 -4.330 1.601
H -2.451 -2.613 1.165
SMILES: C1CCO[C@H](CN[C@H]2CCOC2)CC1